Conformers of Cc1ncc(C(=O)O)cc1B(O)O, calculated (isolated molecules, atoms numbered as in the SMILES, hydrogens last, ±0.4 kJ/mol):

conformer	shape	ΔE (kJ/mol)
1	C4-C5-C6-O7 -180°; C5-C6-O8-H18 -180°; C9-C10-B11-O12 -158°; C10-B11-O12-H20 179°; C10-B11-O13-H21 4°	0.00
2	C4-C5-C6-O7 -179°; C5-C6-O8-H18 -180°; C9-C10-B11-O12 -1°; C10-B11-O12-H20 180°; C10-B11-O13-H21 180°	8.02
3	C4-C5-C6-O7 -1°; C5-C6-O8-H18 180°; C9-C10-B11-O12 -178°; C10-B11-O12-H20 180°; C10-B11-O13-H21 -180°	8.54
4	C4-C5-C6-O7 22°; C5-C6-O8-H18 9°; C9-C10-B11-O12 33°; C10-B11-O12-H20 8°; C10-B11-O13-H21 180°	30.90
5	C4-C5-C6-O7 164°; C5-C6-O8-H18 -6°; C9-C10-B11-O12 176°; C10-B11-O12-H20 -180°; C10-B11-O13-H21 179°	32.96